Bond dissociation enthalpies (calculated, gas phase, 298.15 K, some bonds left out, ±0.5 kcal/mol):

**FC(F)(F)OC1CCC1Oc1ccccc1**

bond: radicals formed; bond dissociation enthalpy (kcal/mol)
- C-F: fluorine atom ([F]) + F[C](F)OC1CCC1Oc1ccccc1; 128.1
- C-O: F[C](F)F + [O]C1CCC1Oc1ccccc1; 102.6
- C-O: [O]C(F)(F)F + [CH]1CCC1Oc1ccccc1; 102.8
- C-O: FC(F)(F)OC1[CH]CC1 + phenoxy radical ([O]c1ccccc1); 71.2
- C-O: [O]C1CCC1OC(F)(F)F + phenyl radical ([c]1ccccc1); 101.5
- C-H: FC(F)(F)O[C]1CCC1Oc1ccccc1 + hydrogen atom ([H]); 101.2
- C-H: FC(F)(F)OC1[CH]CC1Oc1ccccc1 + hydrogen atom ([H]); 101.9
- C-H: FC(F)(F)OC1C[CH]C1Oc1ccccc1 + hydrogen atom ([H]); 102.1
- C-H: FC(F)(F)OC1CC[C]1Oc1ccccc1 + hydrogen atom ([H]); 97.7
- C-H: FC(F)(F)OC1CCC1Oc1[c]cccc1 + hydrogen atom ([H]); 113.2
- C-H: FC(F)(F)OC1CCC1Oc1c[c]ccc1 + hydrogen atom ([H]); 112.6
- C-H: FC(F)(F)OC1CCC1Oc1cc[c]cc1 + hydrogen atom ([H]); 113.7

**ON1CCN(Br)CC1**

- N-O: hydroxyl radical ([OH]) + BrN1CC[N]CC1; 62.6
- Br-N: ON1CC[N]CC1 + bromine atom ([Br]); 47.4
- O-H: [O]N1CCN(Br)CC1 + hydrogen atom ([H]); 75.1
- C-H: ON1[CH]CN(Br)CC1 + hydrogen atom ([H]); 96.0

**COCC(=O)c1cccc(C)c1**

- C-O: methyl radical ([CH3]) + Cc1cccc(C(=O)C[O])c1; 83.3
- C-O: methoxy radical (C[O]) + [CH2]C(=O)c1cccc(C)c1; 77.7
- C-C: [CH2]OC + Cc1cccc([C]=O)c1; 78.2
- C-C: COC[C]=O + Cc1c[c]ccc1; 97.0
- C-C: COCC(=O)c1c[c]ccc1 + methyl radical ([CH3]); 103.4
- C-H: [CH2]OCC(=O)c1cccc(C)c1 + hydrogen atom ([H]); 96.7
- C-H: CO[CH]C(=O)c1cccc(C)c1 + hydrogen atom ([H]); 84.0
- C-H: COCC(=O)c1[c]ccc(C)c1 + hydrogen atom ([H]); 111.9
- C-H: COCC(=O)c1c[c]cc(C)c1 + hydrogen atom ([H]); 112.6
- C-H: COCC(=O)c1cc[c]c(C)c1 + hydrogen atom ([H]); 112.5
- C-H: [CH2]c1cccc(C(=O)COC)c1 + hydrogen atom ([H]); 89.8
- C-H: COCC(=O)c1[c]c(C)ccc1 + hydrogen atom ([H]); 111.6